Electron affinities of radicals, computed (isolated molecules, 298.15 K, ±0.5 kcal/mol)

| radical | anion | electron affinity (kcal/mol) |
| --- | --- | --- |
| COC(=O)[C](N)NC(=O)c1ccccc1 | COC(=O)[C-](N)NC(=O)c1ccccc1 | 26.9 |
| COC(=O)C([NH])NC(=O)c1ccccc1 | COC(=O)C([NH-])NC(=O)c1ccccc1 | 43.6 |
| C=C[SiH2]O[CH]S(C)(=O)=O | C=C[SiH2]O[CH-]S(C)(=O)=O | 44.3 |
| [CH2]C(=O)Oc1cnccc1C(C)(C)C | [CH2-]C(=O)Oc1cnccc1C(C)(C)C | 54.9 |
| [CH2]S(=O)(=O)CO[SiH2]C=C | C=C[SiH2]OCS([CH2-])(=O)=O | 59.9 |
| C=C[C](SC=CC#N)C(C)=O | C=C[C-](SC=CC#N)C(C)=O | 61.4 |
| [CH2]C(=O)C(C=C)SC=CC#N | C=CC(SC=CC#N)C([CH2-])=O | 62.4 |
| NC(=S)[CH]C=O | NC(=S)[CH-]C=O | 69.6 |
| [NH]C(=S)CC=O | [NH-]C(=S)CC=O | 73.6 |
| COC(=O)C(N)[N]C(=O)c1ccccc1 | COC(=O)C(N)[N-]C(=O)c1ccccc1 | 77.0 |
| [NH]C(=O)c1ccc([N+](=O)[O-])nn1 | [NH-]C(=O)c1ccc([N+](=O)[O-])nn1 | 85.0 |